Conformers, calculated (gas phase, atoms numbered as in the SMILES, hydrogens last, ±0.004 eV)

**O=S(=O)(NC1CCCC1)[C@@]12NC[C@H]1O[C@@H]1CCCC[C@@H]1CO2**

conformer  shape                                                                                              ΔE (eV)
1          O1-S2-N4-C5 -10°; S2-N4-C5-C6 159°; O1-S2-C10-N11 176°; O14 on C15 equatorial; C21 on C20 axial    0.000
2          O1-S2-N4-C5 -173°; S2-N4-C5-C6 176°; O1-S2-C10-N11 -162°; O14 on C15 equatorial; C21 on C20 axial  0.005
3          O1-S2-N4-C5 176°; S2-N4-C5-C6 162°; O1-S2-C10-N11 -41°; O14 on C15 equatorial; C21 on C20 axial    0.020
4          O1-S2-N4-C5 -90°; S2-N4-C5-C6 177°; O1-S2-C10-N11 170°; O14 on C15 equatorial; C21 on C20 axial    0.028
5          O1-S2-N4-C5 -38°; S2-N4-C5-C6 -110°; O1-S2-C10-N11 172°; O14 on C15 equatorial; C21 on C20 axial   0.034

**O=S(=O)(NC1CCCC1)[C@@H]1CC[C@H](CO)[C@H]1CSc1ccccc1**

conformer  shape                                                                                                                                 ΔE (eV)
1          O1-S2-N4-C5 150°; S2-N4-C5-C6 161°; O1-S2-C10-C11 47°; C12-C13-C14-O15 155°; C13-C14-O15-H43 64°                                      0.000
2          O1-S2-N4-C5 -179°; S2-N4-C5-C6 -167°; O1-S2-C10-C11 79°; C12-C13-C14-O15 -50°; C13-C14-O15-H43 -30°; hydrogen bond O15-H···O1 1.96 Å  0.003
3          O1-S2-N4-C5 9°; S2-N4-C5-C6 -82°; O1-S2-C10-C11 63°; C12-C13-C14-O15 -74°; C13-C14-O15-H43 37°; hydrogen bond O15-H···O1 1.98 Å       0.004
4          O1-S2-N4-C5 -176°; S2-N4-C5-C6 106°; O1-S2-C10-C11 46°; C12-C13-C14-O15 62°; C13-C14-O15-H43 67°                                      0.007
5          O1-S2-N4-C5 58°; S2-N4-C5-C6 84°; O1-S2-C10-C11 -53°; C12-C13-C14-O15 180°; C13-C14-O15-H43 -79°                                      0.025